Geometry, computed (isolated molecules, Å, at the energy minimum)

43
C15H21FN4O2
H -3.2899 0.0001 4.6035
H -1.7549 0.7549 5.0515
H -3.0345 -2.5786 -1.0226
H 5.8080 1.7742 -4.2915
H -3.4280 -3.3914 1.1335
N -2.2403 -2.3270 3.5576
H -0.3314 1.5089 -1.5594
O 1.6890 -0.5098 -0.2589
H -2.1401 0.4041 2.3563
F 6.1268 3.6201 -3.6165
H -1.3838 -1.0378 -1.7336
C -1.2933 -1.4011 -0.7061
N 0.5762 1.1021 -1.4131
H 0.2362 2.7240 -3.4555
H -1.3319 0.5877 0.1152
C 1.2677 2.4251 -3.2980
C -2.2660 -0.2002 4.9243
H -0.5148 -1.2335 4.2228
C -2.7213 -1.7460 2.2826
H 6.1423 3.0556 -5.5302
C -2.6126 -2.6664 1.0857
C -1.7004 -0.5915 2.4450
H -3.3659 -1.0835 -0.1799
C 2.9462 1.2323 -2.1369
H 0.2974 0.0189 2.0402
C 5.6430 2.8010 -4.6017
N 3.8538 1.7315 -2.9819
H -0.5884 -2.2362 -0.7314
H -3.7441 -1.3573 2.3439
C 1.5981 1.5596 -2.2554
O 4.2931 3.0642 -4.8132
C -0.6692 -0.2856 0.1466
H 0.0073 -1.6603 1.6671
C 3.4133 2.5425 -3.9252
N 2.1591 2.9263 -4.1396
C -0.4379 -0.6660 1.6106
C 0.6539 0.0791 -0.5008
H 3.2960 0.5675 -1.3652
C -2.6554 -1.9144 -0.2447
H -2.9673 -2.5976 4.2077
H -1.6860 -3.2379 1.1622
H -2.3023 -0.6945 5.8958
C -1.5474 -1.0631 3.9085
SMILES: C[C@H]1N[C@@H]2CCC[C@H](C(=O)Nc3cnc(OCF)nc3)C[C@H]12

31
C13H18
C -0.2475 -0.5584 1.1478
C 0.2577 0.2344 -2.1301
H 1.7548 -2.5228 0.6341
H -2.3362 3.0773 -2.3531
C -1.7464 1.2821 -1.3389
C -0.5205 2.2681 -3.1639
C 1.2396 -0.3735 0.8934
C -0.5484 -1.7420 2.0648
C 2.1554 -1.5210 0.5814
C -0.8171 0.2457 -1.2391
C -1.6021 2.2861 -2.2904
H -0.1437 -1.5853 3.0640
H -1.8553 0.6315 1.9938
H 1.9979 -1.2842 2.7813
H 1.2474 1.2085 -3.7640
H -0.5878 -1.7707 -0.5929
H 3.1497 -0.1167 1.9974
C -0.9680 -0.8266 -0.1950
C 2.2987 -0.7704 1.8810
C -0.7829 0.7126 1.8051
H -2.0307 -0.9709 0.0160
H 2.9104 -1.3773 -0.1770
H -1.6283 -1.8599 2.1614
H -0.2807 0.8783 2.7589
H -0.4074 3.0456 -3.9062
H -0.6136 1.5862 1.1760
H 0.9811 -0.5691 -2.0742
H -2.5943 1.2993 -0.6657
H 1.4593 0.5340 0.3442
C 0.4087 1.2365 -3.0822
H -0.1495 -2.6774 1.6718
SMILES: CC(C)(Cc1ccccc1)C1CC1

33
C11H13N5O2S2
N 1.5633 -0.5121 -1.7685
C 2.1710 0.5897 2.4144
H 0.1062 0.0113 2.0772
C -1.4834 1.9434 -1.2505
N -1.5272 0.0016 0.1821
H -5.9362 0.5096 -3.2488
N -4.4254 1.9184 -3.2699
H 1.7070 -1.1043 -2.5747
O 2.8904 -2.3671 -0.8620
H 1.7994 1.1113 3.2939
H 0.5150 -1.6547 0.4613
H 2.6715 -2.6800 1.6959
S 0.6017 1.6218 0.4314
S 2.5137 -1.0286 -0.5286
H 1.7024 0.4698 -1.9619
H 3.8894 -0.7326 2.3985
N -3.2941 2.3153 -2.7853
H 2.8642 1.2501 1.8975
C 0.9999 0.2160 1.4891
C -0.9359 1.1419 -0.2711
H -0.9976 2.8448 -1.5970
C 2.0642 -1.8388 2.0213
H 1.2722 -2.2283 2.6620
H 2.8848 -0.9341 3.8264
C -2.6762 -0.3606 -0.3352
C 1.3820 -1.1243 0.8477
C -2.7135 1.5554 -1.8030
H -3.1367 -1.2706 0.0297
C 2.8625 -0.7484 2.7548
N -4.5155 -0.0234 -1.8609
O 3.5058 -0.0409 -0.2315
C -3.3319 0.3827 -1.3458
C -4.9932 0.7656 -2.7886
SMILES: NS(=O)(=O)[C@H]1CCC[C@H]1Sc1cc2nncnc2cn1

26
C10H13NO2
C 0.8026 -1.0592 -2.5607
H -1.5214 5.2406 2.8807
C 1.5381 -3.4465 -0.0808
H 2.3342 -4.1327 0.1659
H -1.7836 -1.8413 0.9157
O 1.8359 -0.7016 -3.0924
H 0.0308 5.5119 2.0890
C -1.1107 0.1838 0.7933
C 0.7485 -1.2775 -1.0488
H -0.3705 -1.1929 -4.2113
C -0.9299 5.0089 1.9967
H 0.5239 -3.7425 0.1474
H -1.1585 -1.6007 -2.7038
C -0.5980 2.3750 1.7388
C -0.7455 3.5684 1.8624
H 0.9965 -0.3040 -0.6110
O -0.5527 -1.6692 -0.6589
N -0.3545 -1.2868 -3.2133
H -1.8915 0.6114 0.1758
H 0.3926 0.5315 2.2104
C 1.8018 -2.2788 -0.6604
H -0.0877 -1.6036 1.3644
C -0.8769 -1.2863 0.6778
H 2.8147 -1.9917 -0.9097
H -1.4446 5.4124 1.1269
C -0.3937 0.9714 1.6061
SMILES: C=C[C@H](OC/C=C/C#CC)C(N)=O

20
C6H10BNO2
C -0.9108 -0.2189 -0.0607
H -1.9907 -3.8815 -0.7974
H 3.5449 0.5930 1.6295
C 2.9853 1.5753 -0.2845
O -1.6290 -3.0175 -0.5898
C -2.1896 -0.5892 -0.2527
C -0.5479 1.1721 0.2105
N 0.6110 1.6872 0.3776
B -2.5962 -2.0607 -0.5618
H -1.3883 1.8616 0.2715
H 2.8222 2.5778 -0.6466
H 3.6589 0.9654 -0.8660
H -0.1366 -0.9723 -0.1152
C 2.9168 1.3540 1.1933
C 1.7831 0.8913 0.3149
H -2.9457 0.1912 -0.1942
H 1.7000 -0.1749 0.1500
H -4.5099 -1.7202 -0.7809
H 2.7073 2.2095 1.8154
O -3.8847 -2.4434 -0.8128
SMILES: OB(O)/C=C/C=N\C1CC1

39
C11H17ClN6O3S
C 3.0433 -0.9212 1.3453
H 3.5708 -1.7904 1.7220
S -0.1270 0.5053 2.3441
O -1.4521 -1.0815 -1.6492
O -0.0109 -2.2841 3.0906
H -3.1410 2.3386 -0.7829
C -1.7072 0.0758 -1.3506
H 3.9240 -0.8291 4.0126
H -1.8801 2.8989 -1.9038
H 1.2745 0.0773 4.1145
H -4.4678 0.5612 -6.1000
C 2.6625 0.0325 2.4753
C -0.2407 -0.2141 0.6776
Cl 4.3471 -0.0490 0.3374
C 1.0989 -0.3264 -0.0395
H -2.2969 -1.5647 -3.4162
H -0.6713 -1.2089 0.7723
N -3.4042 -0.9129 -5.0644
H -2.0718 0.9248 0.5627
C -2.9641 0.4268 -3.3690
H 1.6033 0.6438 -0.0678
C -1.2050 0.7021 -0.0655
N 1.0866 -1.8050 3.2766
H -3.5267 2.6287 -2.4873
C -2.7670 2.2764 -1.8004
C 1.2867 -0.3016 3.0910
H 2.1930 -2.0776 -0.0607
H 3.5024 0.8677 4.2794
H -0.7267 1.6609 -0.2770
N -2.4720 0.8861 -2.1481
N -2.7950 -0.8105 -3.8567
N -3.6667 1.1657 -4.2054
H 0.8977 -0.6234 -1.0675
C -3.9074 0.2925 -5.2226
C 3.7660 0.1287 3.5234
H 2.5271 1.0214 2.0373
O 2.0763 -2.4225 3.6437
H 4.6943 0.4451 3.0530
N 1.9473 -1.3375 0.5759
SMILES: C[C@H]1[C@H](Cl)NC[C@H](CC(=O)N(C)c2ncn[nH]2)S[C@H]1[N+](=O)[O-]